**Calculated reaction thermochemistry (gas phase, 298.15 K, ±0.03 eV)**

reaction: type | ΔH (eV) | ΔG (eV)
C=CCNC(=O)CN=[N+]=[N-] + O (water) -> C=CCN + [N-]=[N+]=NCC(=O)O: hydrolysis of the C(=O)-N bond | 0.362 | 0.331
C=CCNC(=O)CN=[N+]=[N-] + Br (hydrogen bromide) -> CC(Br)CNC(=O)CN=[N+]=[N-]: addition of hydrogen bromide to the C=C bond | -0.916 | -0.405
C=CCNC(=O)CN=[N+]=[N-] + BrBr (bromine) -> [N-]=[N+]=NCC(=O)NCC(Br)CBr: addition of bromine to the C=C bond | -1.300 | -0.762
C=CCNC(=O)CN=[N+]=[N-] + Cl (hydrogen chloride) -> [N-]=[N+]=NCC(=O)NCCCCl: addition of hydrogen chloride to the C=C bond | -0.708 | -0.200
C=CCNC(=O)COC + O (water) -> COCC(=O)NCC(C)O: addition of water to the C=C bond | -0.666 | -0.149
C=CCNC(=O)COC + C (methane) -> C=CCNC=O + CCOC: exchange of groups with methane | 0.374 | 0.280
C=CCNC(=O)COC + C (methane) -> C=CCNC(C)=O + COC (dimethyl ether): exchange of groups with methane | 0.247 | 0.148
C=CCNC(=O)COC + C=CC=C (1,3-butadiene) -> COCC(=O)NCC1CC=CCC1: Diels-Alder reaction with 1,3-butadiene | -1.768 | -1.114
C=CCNC(=O)COS(=O)(=O)O + BrBr (bromine) -> O=C(COS(=O)(=O)O)NCC(Br)CBr: addition of bromine to the C=C bond | -1.349 | -0.787
C=CCNC(=O)COS(=O)(=O)O + C (methane) -> C=CCNC=O + CCOS(=O)(=O)O: exchange of groups with methane | 0.450 | 0.278
C=CCNC(=O)COS(=O)(=O)O + O (water) -> CC(O)CNC(=O)COS(=O)(=O)O: addition of water to the C=C bond | -0.638 | -0.092
C=CCNC(=O)COS(=O)(=O)O + Br (hydrogen bromide) -> CC(Br)CNC(=O)COS(=O)(=O)O: addition of hydrogen bromide to the C=C bond | -0.772 | -0.261